Calculated acidities (gas phase, 298.15 K, ±3 kJ/mol)

CCc1cccc2c1NCCC2NCc1cnon1:

ion formed	atom	deprotonation enthalpy (kJ/mol)
CCc1cccc2c1[N-]CCC2NCc1cnon1	N	1485
CCc1cccc2c1NCCC2[N-]Cc1cnon1	N	1533

CCc1ccccc1C#CCC(=O)Nc1nnn[nH]1:

ion formed	atom	deprotonation enthalpy (kJ/mol)
CCc1ccccc1C#CCC(=O)Nc1nnn[n-]1	N	1351
CCc1ccccc1C#CCC(=O)[N-]c1nnn[nH]1	N	1353
CCc1ccccc1C#C[CH-]C(=O)Nc1nnn[nH]1	C	1367

CCc1cccnc1NO:

ion formed	atom	deprotonation enthalpy (kJ/mol)
CCc1cccnc1[N-]O	N	1450
CCc1cccnc1N[O-]	O	1495

CCc1ccnc(OCc2noc(O)n2)n1:

ion formed	atom	deprotonation enthalpy (kJ/mol)
CCc1ccnc(OCc2noc([O-])n2)n1	O	1339

CCc1ccncc1C=CNc1nnnn1C(C)(C)C(C)C:

ion formed	atom	deprotonation enthalpy (kJ/mol)
CCc1ccncc1C=C[N-]c1nnnn1C(C)(C)C(C)C	N	1371

CCc1ccnnc1C=NO:

ion formed	atom	deprotonation enthalpy (kJ/mol)
CCc1ccnnc1C=N[O-]	O	1446

CCc1ccoc1CN:

ion formed	atom	deprotonation enthalpy (kJ/mol)
CCc1ccoc1C[NH-]	N	1636

CCc1cnc(B(O)O)c(C#Cc2oc3c(c2C)NCC3)n1:

ion formed	atom	deprotonation enthalpy (kJ/mol)
CCc1cnc(B([O-])O)c(C#Cc2oc3c(c2C)NCC3)n1	O	1463
CCc1cnc(B(O)O)c(C#Cc2oc3c(c2C)[N-]CC3)n1	N	1498